Relaxed molecules, calculated positions (Å). Atoms in no particular order

Positions:
C1 1.405 -0.078 -1.737
H2 1.992 -0.190 0.309
H3 -1.688 -0.791 -2.946
O4 -0.369 -0.104 -4.808
H5 0.831 -1.612 2.505
H6 2.367 0.244 -2.103
C7 -0.879 0.523 2.790
C8 -0.076 -0.752 0.067
C9 0.108 1.650 2.732
H10 -1.824 0.894 2.393
F11 -0.249 2.676 3.514
H12 -1.037 0.279 3.842
C13 -1.106 -0.920 -0.866
O14 1.715 0.320 -4.396
H15 -2.082 -1.257 -0.542
F16 0.239 2.136 1.489
C17 -0.903 -0.668 -2.217
C18 1.178 -0.329 -0.391
N19 0.585 0.008 -4.053
Si20 -0.381 -1.054 1.880
F21 1.332 1.265 3.131
C22 0.354 -0.253 -2.624
H23 -1.515 -1.985 2.028

Bonds of each atom but hydrogen, with their lengths:
C1: H6 1.078, C18 1.388, C22 1.386
O4: N19 1.222
C7: C9 1.499, H10 1.090, H12 1.091, Si20 1.888
C8: C13 1.400, C18 1.400, Si20 1.863
C9: C7 1.499, F11 1.339, F16 1.341, F21 1.344
F11: C9 1.339
C13: C8 1.400, H15 1.082, C17 1.389
O14: N19 1.221
F16: C9 1.341
C17: H3 1.078, C13 1.389, C22 1.385
C18: C1 1.388, H2 1.083, C8 1.400
N19: O4 1.222, O14 1.221, C22 1.471
Si20: H5 1.473, C7 1.888, C8 1.863, H23 1.475
F21: C9 1.344
C22: C1 1.386, C17 1.385, N19 1.471

Double bond: O4=N19
Aromatic bonds: C1:C18, C1:C22, C8:C13, C8:C18, C13:C17, C17:C22

SMILES: O=[N+]([O-])c1ccc([SiH2]CC(F)(F)F)cc1

Atoms in the order of the SMILES: O4, N19, O14, C22, C1, C18, C8, Si20, C7, C9, F16, F11, F21, C13, C17


Positions:
H1 0.873 -1.679 0.499
N2 -0.793 -0.582 -0.121
O3 1.074 -1.120 2.977
O4 -0.071 0.695 2.319
O5 -2.200 1.598 -0.952
H6 1.233 -0.542 3.733
C7 -0.074 0.485 -0.779
N8 0.868 0.031 -1.789
H9 -1.663 -0.204 0.233
O10 -0.686 2.008 -2.537
H11 -0.627 -2.128 1.260
H12 0.175 1.598 -2.735
H13 1.771 -0.184 -1.393
C14 0.295 -0.432 2.120
C15 -0.055 -1.270 0.905
H16 0.482 1.121 -0.079
C17 -1.114 1.408 -1.426
H18 0.510 -0.806 -2.233

Bonds of each atom but hydrogen, with their lengths:
N2: C7 1.445, H9 1.012, C15 1.439
O3: H6 0.965, C14 1.347
O4: C14 1.202
O5: C17 1.200
C7: N2 1.445, N8 1.454, H16 1.097, C17 1.534
N8: C7 1.454, H13 1.009, H18 1.013
O10: H12 0.974, C17 1.333
C14: O3 1.347, O4 1.202, C15 1.517
C15: H1 1.092, N2 1.439, H11 1.091, C14 1.517
C17: O5 1.200, C7 1.534, O10 1.333

Double bonds: O4=C14, O5=C17

SMILES: N[C@H](NCC(=O)O)C(=O)O

Atoms in the order of the SMILES: N8, C7, N2, C15, C14, O4, O3, C17, O5, O10


Positions:
C1 0.243 -2.727 -0.584
H2 1.868 -2.576 1.527
O3 -1.538 3.380 -0.422
O4 -1.711 0.033 0.803
H5 2.963 -1.661 0.473
C6 -1.085 2.144 -0.190
C7 1.696 -3.245 -0.546
H8 -0.258 -2.672 -1.546
H9 -0.388 -3.279 0.114
H10 -3.044 1.475 0.296
C11 -2.038 1.381 0.704
H12 0.469 0.517 2.034
C13 -0.667 4.192 -1.220
H14 -0.620 -1.608 2.338
H15 1.863 -4.289 -0.289
O16 -0.047 1.707 -0.614
Si17 -0.270 -0.567 1.346
H18 -0.531 3.744 -2.201
H19 2.213 -3.019 -1.479
H20 1.020 -0.690 -0.749
H21 -1.160 5.153 -1.301
H22 -2.033 1.880 1.679
C23 0.746 -1.392 0.039
H24 0.300 4.294 -0.735
C25 2.006 -2.175 0.521

Bonds of each atom but hydrogen, with their lengths:
C1: C7 1.543, H8 1.086, H9 1.091, C23 1.557
O3: C6 1.337, C13 1.433
O4: C11 1.391, Si17 1.653
C6: O3 1.337, C11 1.513, O16 1.203
C7: C1 1.543, H15 1.088, H19 1.090, C25 1.543
C11: O4 1.391, C6 1.513, H10 1.090, H22 1.095
C13: O3 1.433, H18 1.087, H21 1.083, H24 1.087
O16: C6 1.203
Si17: O4 1.653, H12 1.481, H14 1.480, C23 1.850
C23: C1 1.557, Si17 1.850, H20 1.090, C25 1.560
C25: H2 1.092, H5 1.087, C7 1.543, C23 1.560

Double bond: C6=O16

SMILES: COC(=O)CO[SiH2]C1CCC1

Atoms in the order of the SMILES: C13, O3, C6, O16, C11, O4, Si17, C23, C1, C7, C25


Positions:
H1 -0.750 1.547 -2.845
C2 -1.987 0.234 -0.648
H3 -1.435 -1.116 -2.205
H4 0.515 -1.489 3.843
C5 -0.985 -0.298 -1.639
N6 -0.334 0.718 -2.451
H7 -2.402 -0.507 0.053
C8 0.886 0.609 -1.828
C9 0.930 0.545 1.198
H10 0.832 -1.555 -1.433
C11 0.423 -0.632 -1.027
S12 0.266 -1.909 1.454
O13 1.891 1.258 -1.881
O14 -2.333 1.390 -0.624
C15 0.585 -0.546 0.449
C16 0.932 0.274 2.595
H17 1.190 1.496 0.759
H18 1.184 1.001 3.350
C19 0.589 -1.016 2.879

Bonds of each atom but hydrogen, with their lengths:
C2: C5 1.506, H7 1.101, O14 1.207
C5: C2 1.506, H3 1.092, N6 1.454, C11 1.571
N6: H1 1.008, C5 1.454, C8 1.374
C8: N6 1.374, C11 1.548, O13 1.198
C9: C15 1.368, C16 1.423, H17 1.079
C11: C5 1.571, C8 1.548, H10 1.088, C15 1.487
S12: C15 1.723, C19 1.712
O13: C8 1.198
O14: C2 1.207
C15: C9 1.368, C11 1.487, S12 1.723
C16: C9 1.423, H18 1.078, C19 1.365
C19: H4 1.076, S12 1.712, C16 1.365

Double bonds: C2=O14, C8=O13
Aromatic bonds: C9:C15, C9:C16, S12:C15, S12:C19, C16:C19

SMILES: O=C[C@H]1NC(=O)[C@H]1c1cccs1

Atoms in the order of the SMILES: O14, C2, C5, N6, C8, O13, C11, C15, C9, C16, C19, S12